**Reaction thermochemistry (computed, isolated molecules, 298.15 K, ±0.6 kcal/mol)**

{"reaction": "OC(Cc1cccs1)C(Br)c1ccncc1 = OC(=Cc1ccncc1)Cc1cccs1 + Br (hydrogen bromide)", "type": "reverse of the addition of hydrogen bromide to the C=C bond", "heat_of_reaction_kcal_per_mol": 10.4, "gibbs_energy_of_reaction_kcal_per_mol": -0.9, "log10_k": 0.6}
{"reaction": "OC(Br)(Cc1ccncc1)Cc1cccs1 = OC(=Cc1ccncc1)Cc1cccs1 + Br (hydrogen bromide)", "type": "reverse of the addition of hydrogen bromide to the C=C bond", "heat_of_reaction_kcal_per_mol": 14.4, "gibbs_energy_of_reaction_kcal_per_mol": 3.1, "log10_k": -2.3}
{"reaction": "OCC(O)C(O)Br = OC=C(O)CO + Br (hydrogen bromide)", "type": "reverse of the addition of hydrogen bromide to the C=C bond", "heat_of_reaction_kcal_per_mol": 15.2, "gibbs_energy_of_reaction_kcal_per_mol": 4.2, "log10_k": -3.1}
{"reaction": "OC=C(O)C(O)Cl + Cl (hydrogen chloride) = OC=C(O)CO + ClCl (chlorine)", "type": "reverse of the chlorination of a saturated carbon", "heat_of_reaction_kcal_per_mol": 31.9, "gibbs_energy_of_reaction_kcal_per_mol": 31.1, "log10_k": -22.8}
{"reaction": "CC=C(O)CC1CO1 + CO (methanol) = OCC=C(O)CC1CO1 + C (methane)", "type": "reverse of the exchange of groups with methane", "heat_of_reaction_kcal_per_mol": -5.6, "gibbs_energy_of_reaction_kcal_per_mol": -3.5, "log10_k": 2.6}
{"reaction": "OCCC(O)(Br)CC1CO1 = OCC=C(O)CC1CO1 + Br (hydrogen bromide)", "type": "reverse of the addition of hydrogen bromide to the C=C bond", "heat_of_reaction_kcal_per_mol": 18.2, "gibbs_energy_of_reaction_kcal_per_mol": 6.9, "log10_k": -5.0}
{"reaction": "OCCC(O)(O)Cc1ccc(Cl)cc1 = OCC=C(O)Cc1ccc(Cl)cc1 + O (water)", "type": "reverse of the addition of water to the C=C bond", "heat_of_reaction_kcal_per_mol": 16.7, "gibbs_energy_of_reaction_kcal_per_mol": 4.9, "log10_k": -3.6}
{"reaction": "OCC(O)C(O)Cc1ccc(Cl)cc1 = OCC=C(O)Cc1ccc(Cl)cc1 + O (water)", "type": "reverse of the addition of water to the C=C bond", "heat_of_reaction_kcal_per_mol": 7.4, "gibbs_energy_of_reaction_kcal_per_mol": -4.1, "log10_k": 3.0}
{"reaction": "OCC(Br)C(O)Cc1ccncc1 = OCC=C(O)Cc1ccncc1 + Br (hydrogen bromide)", "type": "reverse of the addition of hydrogen bromide to the C=C bond", "heat_of_reaction_kcal_per_mol": 12.5, "gibbs_energy_of_reaction_kcal_per_mol": 1.2, "log10_k": -0.8}
{"reaction": "CC(O)=CCO + Cc1ccncc1 = OCC=C(O)Cc1ccncc1 + C (methane)", "type": "reverse of the exchange of groups with methane", "heat_of_reaction_kcal_per_mol": -2.0, "gibbs_energy_of_reaction_kcal_per_mol": 0.9, "log10_k": -0.7}
{"reaction": "CCCO (1-propanol) + OC=CC1CCC1 = OCCC(O)=CC1CCC1 + C (methane)", "type": "reverse of the exchange of groups with methane", "heat_of_reaction_kcal_per_mol": -9.6, "gibbs_energy_of_reaction_kcal_per_mol": -7.0, "log10_k": 5.1}
{"reaction": "CC(O)=CC1CCC1 + CCO (ethanol) = OCCC(O)=CC1CCC1 + C (methane)", "type": "reverse of the exchange of groups with methane", "heat_of_reaction_kcal_per_mol": -4.7, "gibbs_energy_of_reaction_kcal_per_mol": -2.0, "log10_k": 1.5}
{"reaction": "OCCC(Cl)C(O)CB(O)O = OCCC=C(O)CB(O)O + Cl (hydrogen chloride)", "type": "reverse of the addition of hydrogen chloride to the C=C bond", "heat_of_reaction_kcal_per_mol": 10.7, "gibbs_energy_of_reaction_kcal_per_mol": 0.5, "log10_k": -0.4}
{"reaction": "OCCC(Br)C(O)CB(O)O = OCCC=C(O)CB(O)O + Br (hydrogen bromide)", "type": "reverse of the addition of hydrogen bromide to the C=C bond", "heat_of_reaction_kcal_per_mol": 10.7, "gibbs_energy_of_reaction_kcal_per_mol": 0.1, "log10_k": -0.0}
{"reaction": "OCCCC(O)C(Cl)CCO = OCCC=C(O)CCCO + Cl (hydrogen chloride)", "type": "reverse of the addition of hydrogen chloride to the C=C bond", "heat_of_reaction_kcal_per_mol": 8.3, "gibbs_energy_of_reaction_kcal_per_mol": -3.1, "log10_k": 2.3}
{"reaction": "CC=C(O)CCCO + CCO (ethanol) = OCCC=C(O)CCCO + C (methane)", "type": "reverse of the exchange of groups with methane", "heat_of_reaction_kcal_per_mol": -6.0, "gibbs_energy_of_reaction_kcal_per_mol": -2.9, "log10_k": 2.1}
{"reaction": "OCCC(O)C(O)CS = OCCC=C(O)CS + O (water)", "type": "reverse of the addition of water to the C=C bond", "heat_of_reaction_kcal_per_mol": 7.3, "gibbs_energy_of_reaction_kcal_per_mol": -4.4, "log10_k": 3.2}
{"reaction": "OCCCC(O)(Cl)CS = OCCC=C(O)CS + Cl (hydrogen chloride)", "type": "reverse of the addition of hydrogen chloride to the C=C bond", "heat_of_reaction_kcal_per_mol": 14.6, "gibbs_energy_of_reaction_kcal_per_mol": 3.5, "log10_k": -2.6}
{"reaction": "OCCCC(O)(Br)C(Br)Br = OCCCC(O)=CBr + BrBr (bromine)", "type": "reverse of the addition of bromine to the C=C bond", "heat_of_reaction_kcal_per_mol": 20.5, "gibbs_energy_of_reaction_kcal_per_mol": 7.6, "log10_k": -5.6}
{"reaction": "CCCCO (1-butanol) + OC=CBr = OCCCC(O)=CBr + C (methane)", "type": "reverse of the exchange of groups with methane", "heat_of_reaction_kcal_per_mol": -9.4, "gibbs_energy_of_reaction_kcal_per_mol": -7.0, "log10_k": 5.2}
{"reaction": "OCCCC(O)Cc1ccccc1 = OCCCC(O)=Cc1ccccc1 + [H][H] (hydrogen)", "type": "reverse of the hydrogenation of the C=C bond", "heat_of_reaction_kcal_per_mol": 22.6, "gibbs_energy_of_reaction_kcal_per_mol": 14.3, "log10_k": -10.5}
{"reaction": "OCCCC1(O)CC=CCC1c1ccccc1 = OCCCC(O)=Cc1ccccc1 + C=CC=C (1,3-butadiene)", "type": "reverse of the Diels-Alder reaction with 1,3-butadiene", "heat_of_reaction_kcal_per_mol": 34.8, "gibbs_energy_of_reaction_kcal_per_mol": 19.3, "log10_k": -14.1}
{"reaction": "BrC=C(Br)C(Br)Cc1ccco1 = BrC=C=CCc1ccco1 + BrBr (bromine)", "type": "reverse of the addition of bromine to the C=C bond", "heat_of_reaction_kcal_per_mol": 40.0, "gibbs_energy_of_reaction_kcal_per_mol": 27.8, "log10_k": -20.4}
{"reaction": "O=[N+]([O-])c1ccoc1CC=C=CBr + O (water) = BrC=C=CCc1ccco1 + O[N+](=O)[O-] (nitric acid)", "type": "reverse of the nitration of the aromatic ring with nitric acid", "heat_of_reaction_kcal_per_mol": 28.3, "gibbs_energy_of_reaction_kcal_per_mol": 26.7, "log10_k": -19.6}